**Vibrations of CC(=O)O/C=C\N=[N+]=[N-], C4H5N3O2 (computed, gas phase, harmonic)**

Vibrational wavenumbers, cm⁻¹: 23, 54, 68, 95, 149, 201, 292, 411, 514, 542, 581, 598, 647, 759, 783, 916, 921, 989, 1009, 1071, 1104, 1234, 1252, 1360, 1398, 1415, 1479, 1486, 1708, 1827, 2183, 3067, 3142, 3187, 3244, 3261
Zero-point energy: 257.0 kJ/mol
Entropy at 298.15 K (vibrations below 60 cm^-1 counted as 60): 406.5 J/(mol K)
Rotational constants (GHz): 3.050, 1.113, 0.820